Calculated positions (Å) and forces (eV/Å, ±0.009), distorted molecules. Atoms in the order of the SMILES, hydrogens last

# C/N=C(\CCl)c1ccc(C)cc1

Energy above the relaxed shape: 2.894 eV

atom x y z Fx Fy Fz
C1 -3.192 0.808 2.085 -5.250 1.301 2.643
N2 -1.966 0.349 2.050 7.808 -0.782 -9.205
C3 -1.499 0.530 0.468 0.085 -0.940 4.655
C4 -2.376 1.148 -0.594 0.023 -0.272 0.947
Cl5 -3.351 -0.108 -1.419 -0.093 -0.063 -0.036
C6 -0.144 0.080 0.066 -1.045 0.208 0.691
C7 0.196 -0.110 -1.272 0.082 -0.034 -0.257
C8 1.470 -0.548 -1.624 -0.100 0.053 -0.008
C9 2.436 -0.797 -0.655 0.040 -0.006 -0.001
C10 3.814 -1.260 -1.028 -0.010 -0.012 -0.020
C11 2.089 -0.603 0.686 -0.054 0.020 0.081
C12 0.822 -0.178 1.044 0.150 -0.078 0.116
H13 -3.967 0.463 1.399 0.208 -0.150 -0.294
H14 -3.248 1.898 2.155 -0.126 0.219 0.027
H15 -3.399 0.404 3.072 -1.744 0.519 0.513
H16 -1.790 1.645 -1.359 0.095 -0.038 0.079
H17 -3.077 1.854 -0.165 -0.083 0.059 0.006
H18 -0.534 0.051 -2.054 0.009 -0.016 0.012
H19 1.711 -0.699 -2.668 -0.007 0.002 -0.001
H20 3.916 -1.360 -2.107 -0.001 -0.001 0.007
H21 4.035 -2.227 -0.575 0.000 0.000 0.004
H22 4.569 -0.557 -0.680 0.008 0.011 0.012
H23 2.827 -0.787 1.457 0.003 -0.004 0.002
H24 0.556 -0.037 2.081 0.001 0.005 0.026

# NC(=O)C=C=CCl

Energy above the relaxed shape: 0.192 eV

atom x y z Fx Fy Fz
N1 0.262 0.346 1.674 0.695 0.378 3.181
C2 -0.117 -0.882 1.247 0.031 -0.009 0.157
O3 -0.288 -1.828 1.990 -0.011 -0.034 -0.002
C4 -0.341 -1.028 -0.225 0.000 0.040 -0.044
C5 -0.224 -0.046 -1.083 -0.010 -0.037 0.024
C6 -0.109 0.963 -1.900 0.023 0.006 -0.020
Cl7 1.390 1.358 -2.673 0.000 0.005 0.004
H8 0.507 0.469 2.742 -0.755 -0.420 -3.345
H9 0.489 1.075 1.025 0.039 0.057 0.035
H10 -0.617 -2.025 -0.542 0.003 0.008 0.012
H11 -0.930 1.611 -2.161 -0.015 0.008 0.000